Conformers (computed, isolated molecules, atoms numbered as in the SMILES, hydrogens last, from a machine-learned potential, ±0.1 kcal/mol)

**c1nc2c(s1)C[C@H]1OCCC[C@@H]1C2**

conformer,shape,relative energy (kcal/mol)
1,C6 on C7 equatorial; C13 on C12 equatorial,0.00
2,differs in other angles,6.22

**CC(=O)Oc1nccc(-c2ccccc2)n1**

conformer,shape,relative energy (kcal/mol)
1,C1-C2-O4-C5 -177°; C2-O4-C5-N6 -104°; C8-C9-C10-C11 156°,0.00
2,C1-C2-O4-C5 -30°; C2-O4-C5-N6 142°; C8-C9-C10-C11 156°,3.22
3,C1-C2-O4-C5 -29°; C2-O4-C5-N6 -40°; C8-C9-C10-C11 -161°,3.30
4,C1-C2-O4-C5 -32°; C2-O4-C5-N6 -36°; C8-C9-C10-C11 -19°,3.39
5,C1-C2-O4-C5 -33°; C2-O4-C5-N6 143°; C8-C9-C10-C11 -166°,3.60

**C#CC[C@H]1C(=O)NC(=O)[C@H]1CO**

conformer,shape,relative energy (kcal/mol)
1,C2-C3-C4-C5 -56°; C8-C10-C11-O12 -65°; C10-C11-O12-H21 57°; hydrogen bond O12-H···O9 2.12 Å,0.00
2,C2-C3-C4-C5 173°; C8-C10-C11-O12 58°; C10-C11-O12-H21 -169°,0.01
3,C2-C3-C4-C5 172°; C8-C10-C11-O12 -67°; C10-C11-O12-H21 48°; hydrogen bond O12-H···O9 2.11 Å,0.41
4,C2-C3-C4-C5 -56°; C8-C10-C11-O12 -174°; C10-C11-O12-H21 175°,0.88
5,C2-C3-C4-C5 -48°; C8-C10-C11-O12 59°; C10-C11-O12-H21 -65°,2.52

**O=[N+]([O-])/C(CS)=N\O**

conformer,shape,relative energy (kcal/mol)
1,O1-N2-C4-C5 -63°; N2-C4-C5-S6 -60°; C4-C5-S6-H11 -61°; C4-N7-O8-H12 -178°,0.00
2,O1-N2-C4-C5 -55°; N2-C4-C5-S6 -59°; C4-C5-S6-H11 77°; C4-N7-O8-H12 -178°,0.39

12
O=[N+]([O-])/C(CS)=N\O conformer 1, 0.00 kcal/mol
O -0.64 0.13 2.20
N -0.00 -0.47 1.36
O 0.49 -1.58 1.46
C 0.16 0.23 0.07
C -1.09 0.50 -0.69
S -1.99 -1.01 -1.12
N 1.29 0.62 -0.35
O 2.32 0.30 0.51
H -0.84 1.08 -1.57
H -1.78 1.07 -0.07
H -1.01 -1.55 -1.87
H 3.09 0.68 0.07

12
O=[N+]([O-])/C(CS)=N\O conformer 2, 0.39 kcal/mol
O 0.06 -1.26 1.66
N -0.41 -1.12 0.54
O -1.35 -1.72 0.06
C 0.23 -0.06 -0.27
C 0.28 1.29 0.36
S -1.36 1.95 0.76
N 0.74 -0.29 -1.41
O 0.64 -1.61 -1.81
H 0.89 1.25 1.26
H 0.73 1.97 -0.36
H -1.54 1.20 1.86
H 1.09 -1.61 -2.65

**COC(=O)c1nsnc1C**

conformer,shape,relative energy (kcal/mol)
1,C1-O2-C3-O4 0°; O2-C3-C5-N6 -1°,0.00
2,C1-O2-C3-O4 0°; O2-C3-C5-N6 -179°,1.84
3,C1-O2-C3-O4 -169°; O2-C3-C5-N6 35°,7.33

16
COC(=O)c1nsnc1C conformer 1, 0.00 kcal/mol
C 0.51 -1.96 2.30
O 0.22 -0.63 1.87
C 0.12 -0.49 0.56
O 0.25 -1.39 -0.24
C -0.18 0.91 0.15
N -0.33 1.87 1.04
S -0.64 3.23 0.22
N -0.59 2.63 -1.30
C -0.33 1.34 -1.21
C -0.22 0.50 -2.44
H -0.28 -2.64 1.98
H 0.56 -1.91 3.38
H 1.46 -2.29 1.89
H -0.95 -0.31 -2.42
H 0.77 0.03 -2.49
H -0.38 1.12 -3.31

16
COC(=O)c1nsnc1C conformer 2, 1.84 kcal/mol
C 1.41 -1.27 1.83
O 0.61 -0.55 0.89
C 0.86 -0.85 -0.39
O 1.69 -1.64 -0.75
C -0.01 -0.06 -1.31
N 0.12 -0.27 -2.61
S -0.93 0.70 -3.35
N -1.60 1.41 -2.05
C -1.01 0.91 -0.97
C -1.41 1.39 0.38
H 1.23 -2.34 1.74
H 2.47 -1.08 1.65
H 1.12 -0.91 2.81
H -1.78 0.57 0.98
H -0.57 1.82 0.91
H -2.19 2.14 0.27

16
COC(=O)c1nsnc1C conformer 3, 7.33 kcal/mol
C 2.27 -0.14 -1.43
O 2.22 -0.05 -0.00
C 1.06 -0.10 0.67
O 1.04 0.17 1.84
C -0.20 -0.50 -0.02
N -0.24 -1.40 -0.99
S -1.80 -1.63 -1.36
N -2.47 -0.58 -0.32
C -1.49 -0.02 0.38
C -1.78 0.98 1.44
H 1.48 0.45 -1.89
H 3.24 0.27 -1.70
H 2.19 -1.17 -1.76
H -2.82 1.29 1.38
H -1.13 1.85 1.34
H -1.58 0.55 2.42

**CO[C@](O)(C[N+](=O)[O-])SC**

conformer,shape,relative energy (kcal/mol)
1,C1-O2-C3-O4 -51°; O2-C3-O4-H14 -75°; O2-C3-C5-N6 56°; C3-C5-N6-O7 -128°; O2-C3-S9-C10 43°; hydrogen bond O4-H···O8 1.95 Å,0.00
2,C1-O2-C3-O4 -48°; O2-C3-O4-H14 -77°; O2-C3-C5-N6 61°; C3-C5-N6-O7 -130°; O2-C3-S9-C10 -162°; hydrogen bond O4-H···O8 1.90 Å,0.82
3,C1-O2-C3-O4 -59°; O2-C3-O4-H14 -70°; O2-C3-C5-N6 54°; C3-C5-N6-O7 -129°; O2-C3-S9-C10 -109°; hydrogen bond O4-H···O8 1.95 Å,1.56
4,C1-O2-C3-O4 -51°; O2-C3-O4-H14 -159°; O2-C3-C5-N6 -175°; C3-C5-N6-O7 138°; O2-C3-S9-C10 -138°; hydrogen bond O4-H···O8 1.94 Å,2.38
5,C1-O2-C3-O4 60°; O2-C3-O4-H14 65°; O2-C3-C5-N6 -59°; C3-C5-N6-O7 -99°; O2-C3-S9-C10 178°,3.94

19
CO[C@](O)(C[N+](=O)[O-])SC conformer 1, 0.00 kcal/mol
C 0.90 -0.66 1.87
O 0.74 -0.46 0.47
C -0.57 -0.26 0.05
O -1.45 -1.22 0.51
C -0.50 -0.20 -1.47
N 0.14 -1.44 -2.01
O 1.07 -1.31 -2.79
O -0.32 -2.52 -1.64
S -1.31 1.31 0.66
C 0.08 2.43 0.39
H 1.97 -0.77 2.02
H 0.38 -1.55 2.19
H 0.53 0.20 2.43
H -1.29 -2.01 -0.03
H 0.11 0.63 -1.81
H -1.50 -0.16 -1.89
H 0.30 2.56 -0.66
H 0.96 2.07 0.91
H -0.23 3.38 0.81

19
CO[C@](O)(C[N+](=O)[O-])SC conformer 2, 0.82 kcal/mol
C -2.14 0.04 -1.29
O -0.74 0.31 -1.32
C -0.04 -0.02 -0.17
O -0.64 0.43 1.00
C 1.36 0.55 -0.39
N 1.32 2.04 -0.56
O 1.90 2.52 -1.51
O 0.70 2.69 0.29
S 0.11 -1.85 -0.08
C 0.51 -2.07 1.67
H -2.51 0.28 -2.28
H -2.64 0.65 -0.55
H -2.32 -1.02 -1.07
H -0.43 1.37 1.06
H 1.99 0.36 0.48
H 1.79 0.15 -1.30
H 1.41 -1.54 1.94
H 0.68 -3.14 1.79
H -0.32 -1.75 2.29

19
CO[C@](O)(C[N+](=O)[O-])SC conformer 3, 1.56 kcal/mol
C 1.14 0.26 1.81
O -0.07 0.65 1.16
C -0.29 0.06 -0.08
O 0.72 0.32 -0.99
C -1.65 0.61 -0.52
N -1.63 2.10 -0.49
O -2.53 2.67 0.09
O -0.71 2.66 -1.08
S -0.51 -1.76 0.04
C 1.00 -2.38 -0.71
H 1.18 0.83 2.73
H 2.00 0.49 1.19
H 1.11 -0.81 2.03
H 0.64 1.26 -1.21
H -2.44 0.29 0.15
H -1.85 0.32 -1.55
H 1.08 -2.06 -1.75
H 0.93 -3.46 -0.66
H 1.88 -2.05 -0.16

19
CO[C@](O)(C[N+](=O)[O-])SC conformer 4, 2.38 kcal/mol
C -2.24 -1.27 -0.60
O -1.81 -0.18 0.23
C -0.44 0.02 0.26
O 0.20 -1.17 0.56
C -0.28 1.06 1.37
N 1.13 1.53 1.50
O 1.32 2.71 1.66
O 2.01 0.67 1.48
S 0.11 0.74 -1.36
C 1.63 -0.16 -1.70
H -1.84 -1.15 -1.61
H -1.91 -2.22 -0.18
H -3.32 -1.21 -0.61
H 1.08 -0.94 0.90
H -0.56 0.62 2.33
H -0.88 1.94 1.15
H 2.41 0.07 -0.97
H 1.44 -1.23 -1.73
H 1.95 0.18 -2.68